Electron affinities of radicals (calculated, gas phase, 298.15 K, ±2 kJ/mol)

radical: anion; electron affinity (kJ/mol)
C=CCOC(=O)NC[NH]: C=CCOC(=O)NC[NH-]; 141
[CH2]C(=O)NCNC(=O)OCC=C: C=CCOC(=O)NCNC([CH2-])=O; 186
C=CCOC(=O)NC[S]: C=CCOC(=O)NC[S-]; 245
C=CCOC(=O)[N]CN(C)C: C=CCOC(=O)[N-]CN(C)C; 272
C=CCOC(=O)[N]CN: C=CCOC(=O)[N-]CN; 279
C=CCOC(=O)[N]COC: C=CCOC(=O)[N-]COC; 284
C=CCOC(=O)[N]CSC: C=CCOC(=O)[N-]CSC; 290
C=CCOC(=O)[N]CS: C=CCOC(=O)[N-]CS; 299
C=CCOC(=O)[N]CF: C=CCOC(=O)[N-]CF; 305
C=CCOC(=O)NC[N]C(C)=O: C=CCOC(=O)NC[N-]C(C)=O; 306
C=CCOC(=O)[N]CNC(C)=O: C=CCOC(=O)[N-]CNC(C)=O; 313